Isomers (calculated, gas phase, 298.15 K)

C7H13NO (±0.19 kcal/mol):

isomer	enthalpy above the lowest of these (kcal/mol)
NC[C@H](O)/C=C/C1CC1	0.0
NC[C@H](O)/C=C\C1CC1	0.2

C9H7F (±0.5 kcal/mol):

isomer	enthalpy above the lowest of these (kcal/mol)
FC=C=Cc1ccccc1	6.0
FCC#Cc1ccccc1	5.2
C#CCc1ccc(F)cc1	5.2
C=C=Cc1ccc(F)cc1	0.0

C13H17N3O4S (±0.3 kcal/mol):

isomer	enthalpy above the lowest of these (kcal/mol)
CN(c1ccnnc1)[C@H](OC(=O)[C@H]1CCCSC1)C(=O)O	0.0
CN(c1ccnnc1)[C@H](OC(=O)[C@@H]1CCCSC1)C(=O)O	0.2

C10H11NO (±0.2 kcal/mol):

isomer	enthalpy above the lowest of these (kcal/mol)
N#C[C@H]1CC[C@@H](c2ccco2)C1	0.4
N#C[C@H]1CC[C@H](c2ccco2)C1	0.0